Calculated positions (Å) and forces (kcal/mol/Å, ±0.2), a distorted molecule. Atoms in the order of the SMILES, hydrogens last

O=CC[C@H](CB(O)O)C(F)(F)F

Energy above the relaxed shape: 11.2 kcal/mol

atom x y z Fx Fy Fz
O1 1.848 -1.380 0.896 5.2 17.0 -3.8
C2 1.960 -0.189 0.717 61.5 11.1 -20.8
C3 0.822 0.773 0.955 3.1 4.4 -1.8
C4 -0.164 0.844 -0.227 1.0 -1.1 0.0
C5 -0.657 -0.529 -0.685 0.3 0.2 -0.1
B6 -1.399 -1.348 0.440 -0.5 0.1 -0.2
O7 -2.058 -0.657 1.413 0.1 -0.2 0.3
O8 -1.478 -2.708 0.461 -0.2 0.2 0.5
C9 0.442 1.613 -1.378 1.9 -0.9 -0.9
F10 0.818 2.846 -1.014 -0.4 0.4 0.2
F11 -0.417 1.749 -2.392 -0.5 0.2 -0.1
F12 1.536 1.004 -1.867 -1.1 0.4 -0.1
H13 3.102 0.317 0.286 -71.0 -30.2 26.9
H14 1.213 1.767 1.170 0.1 -0.6 -0.1
H15 0.265 0.419 1.820 0.6 -1.1 0.1
H16 -1.016 1.437 0.103 -0.2 0.3 0.5
H17 0.170 -1.108 -1.100 0.0 0.0 0.0
H18 -1.369 -0.385 -1.503 -0.2 -0.1 -0.1
H19 -2.499 -1.246 2.030 0.1 0.2 -0.2
H20 -0.928 -3.134 -0.195 0.4 -0.3 -0.5